Conformers (computed, isolated molecules, atoms numbered as in the SMILES, hydrogens last, from a machine-learned potential, ±0.1 kcal/mol)

CC(=O)O/C=C\[C@@H](C=O)[Si](C)(C)C:

{"conformer": "1", "shape": "C1-C2-O4-C5 -180°; C2-O4-C5-C6 176°; C5-C6-C7-C8 150°; C6-C7-C8-O9 25°; C6-C7-Si10-C11 67°", "delta_e_kcal_per_mol": 0.00}
{"conformer": "2", "shape": "C1-C2-O4-C5 179°; C2-O4-C5-C6 170°; C5-C6-C7-C8 150°; C6-C7-C8-O9 25°; C6-C7-Si10-C11 66°", "delta_e_kcal_per_mol": 0.01}
{"conformer": "3", "shape": "C1-C2-O4-C5 179°; C2-O4-C5-C6 176°; C5-C6-C7-C8 147°; C6-C7-C8-O9 -154°; C6-C7-Si10-C11 176°", "delta_e_kcal_per_mol": 0.87}
{"conformer": "4", "shape": "C1-C2-O4-C5 -179°; C2-O4-C5-C6 -180°; C5-C6-C7-C8 147°; C6-C7-C8-O9 -154°; C6-C7-Si10-C11 -63°", "delta_e_kcal_per_mol": 0.88}

CC(=O)O/C=C/CC=O:

{"conformer": "1", "shape": "C1-C2-O4-C5 -179°; C2-O4-C5-C6 180°; C5-C6-C7-C8 127°; C6-C7-C8-O9 3°", "delta_e_kcal_per_mol": 0.00}
{"conformer": "2", "shape": "C1-C2-O4-C5 179°; C2-O4-C5-C6 180°; C5-C6-C7-C8 109°; C6-C7-C8-O9 118°", "delta_e_kcal_per_mol": 0.05}
{"conformer": "3", "shape": "C1-C2-O4-C5 177°; C2-O4-C5-C6 173°; C5-C6-C7-C8 20°; C6-C7-C8-O9 -122°", "delta_e_kcal_per_mol": 1.36}
{"conformer": "4", "shape": "C1-C2-O4-C5 -178°; C2-O4-C5-C6 -178°; C5-C6-C7-C8 4°; C6-C7-C8-O9 -1°", "delta_e_kcal_per_mol": 1.74}
{"conformer": "5", "shape": "C1-C2-O4-C5 -180°; C2-O4-C5-C6 -5°; C5-C6-C7-C8 108°; C6-C7-C8-O9 120°", "delta_e_kcal_per_mol": 3.32}

CC(C)(C)[C@@H](C=O)/C=C/CC(=O)O:

{"conformer": "1", "shape": "C1-C2-C5-C6 -71°; C2-C5-C6-O7 95°; C2-C5-C8-C9 101°; C8-C9-C10-C11 120°; C9-C10-C11-O12 3°", "delta_e_kcal_per_mol": 0.00}
{"conformer": "2", "shape": "C1-C2-C5-C6 170°; C2-C5-C6-O7 91°; C2-C5-C8-C9 107°; C8-C9-C10-C11 -127°; C9-C10-C11-O12 -10°", "delta_e_kcal_per_mol": 0.47}
{"conformer": "3", "shape": "C1-C2-C5-C6 58°; C2-C5-C6-O7 -104°; C2-C5-C8-C9 117°; C8-C9-C10-C11 112°; C9-C10-C11-O12 -116°", "delta_e_kcal_per_mol": 0.79}
{"conformer": "4", "shape": "C1-C2-C5-C6 178°; C2-C5-C6-O7 6°; C2-C5-C8-C9 -94°; C8-C9-C10-C11 -117°; C9-C10-C11-O12 5°", "delta_e_kcal_per_mol": 1.19}
{"conformer": "5", "shape": "C1-C2-C5-C6 -62°; C2-C5-C6-O7 6°; C2-C5-C8-C9 -101°; C8-C9-C10-C11 122°; C9-C10-C11-O12 1°", "delta_e_kcal_per_mol": 1.29}

CC(C)(C)[C@@H](C=O)/C=C/CCl:

{"conformer": "1", "shape": "C1-C2-C5-C6 169°; C2-C5-C6-O7 95°; C2-C5-C8-C9 104°; C8-C9-C10-Cl11 115°", "delta_e_kcal_per_mol": 0.00}
{"conformer": "2", "shape": "C1-C2-C5-C6 50°; C2-C5-C6-O7 92°; C2-C5-C8-C9 106°; C8-C9-C10-Cl11 -118°", "delta_e_kcal_per_mol": 0.47}
{"conformer": "3", "shape": "C1-C2-C5-C6 58°; C2-C5-C6-O7 -105°; C2-C5-C8-C9 121°; C8-C9-C10-Cl11 2°", "delta_e_kcal_per_mol": 0.90}
{"conformer": "4", "shape": "C1-C2-C5-C6 -63°; C2-C5-C6-O7 9°; C2-C5-C8-C9 -97°; C8-C9-C10-Cl11 -114°", "delta_e_kcal_per_mol": 1.18}
{"conformer": "5", "shape": "C1-C2-C5-C6 176°; C2-C5-C6-O7 9°; C2-C5-C8-C9 -101°; C8-C9-C10-Cl11 116°", "delta_e_kcal_per_mol": 1.31}

CC(C)(C)[C@@H](C=O)/C=C\CCl:

{"conformer": "1", "shape": "C1-C2-C5-C6 170°; C2-C5-C6-O7 94°; C2-C5-C8-C9 102°; C8-C9-C10-Cl11 -118°", "delta_e_kcal_per_mol": 0.00}
{"conformer": "2", "shape": "C1-C2-C5-C6 -71°; C2-C5-C6-O7 91°; C2-C5-C8-C9 101°; C8-C9-C10-Cl11 115°", "delta_e_kcal_per_mol": 0.25}
{"conformer": "3", "shape": "C1-C2-C5-C6 -67°; C2-C5-C6-O7 -102°; C2-C5-C8-C9 102°; C8-C9-C10-Cl11 125°", "delta_e_kcal_per_mol": 0.63}
{"conformer": "4", "shape": "C1-C2-C5-C6 59°; C2-C5-C6-O7 -100°; C2-C5-C8-C9 106°; C8-C9-C10-Cl11 119°", "delta_e_kcal_per_mol": 0.66}
{"conformer": "5", "shape": "C1-C2-C5-C6 175°; C2-C5-C6-O7 128°; C2-C5-C8-C9 -86°; C8-C9-C10-Cl11 126°", "delta_e_kcal_per_mol": 2.59}

CC(C)(C)[C@@H](C=O)/C=C/Cl:

{"conformer": "1", "shape": "C1-C2-C5-C6 170°; C2-C5-C6-O7 97°; C2-C5-C8-C9 104°", "delta_e_kcal_per_mol": 0.00}
{"conformer": "2", "shape": "C1-C2-C5-C6 54°; C2-C5-C6-O7 90°; C2-C5-C8-C9 -98°", "delta_e_kcal_per_mol": 1.29}
{"conformer": "3", "shape": "C1-C2-C5-C6 52°; C2-C5-C6-O7 -120°; C2-C5-C8-C9 -146°", "delta_e_kcal_per_mol": 1.31}
{"conformer": "4", "shape": "C1-C2-C5-C6 64°; C2-C5-C6-O7 -94°; C2-C5-C8-C9 -85°", "delta_e_kcal_per_mol": 1.87}
{"conformer": "5", "shape": "C1-C2-C5-C6 -64°; C2-C5-C6-O7 116°; C2-C5-C8-C9 -2°", "delta_e_kcal_per_mol": 5.18}